Bond dissociation enthalpy by substituent (calculated, isolated molecules, 298.15 K, from a machine-learned potential, ±2 kJ/mol)

substituent: molecule, product, bond dissociation enthalpy (kJ/mol)
trifluoromethoxy: O=C=C(CC(=O)O)OC(F)(F)F, O=C=C([CH]C(=O)O)OC(F)(F)F + [H], 339.9
chloro: O=C=C(Cl)CC(=O)O, O=C=C(Cl)[CH]C(=O)O + [H], 355.8
dihydroxyboryl: O=C=C(CC(=O)O)B(O)O, O=C=C([CH]C(=O)O)B(O)O + [H], 338.6
mercapto: O=C=C(S)CC(=O)O, O=C=C(S)[CH]C(=O)O + [H], 337.3
carboxy: O=C=C(CC(=O)O)C(=O)O, O=C=C([CH]C(=O)O)C(=O)O + [H], 383.2
H: O=C=CCC(=O)O, O=C=C[CH]C(=O)O + [H], 337.1